Reaction energies, calculated (isolated molecules, 298.15 K, ±0.7 kcal/mol)

reaction	reaction enthalpy (kcal/mol)
CSc1ccc(CO)cc1 + ClCl ⇌ CSc1ccc(CO)c(Cl)c1 + Cl	-30.0
CSc1ccc(CO)cc1 + O[N+](=O)[O-] ⇌ CSc1ccc(CO)cc1[N+](=O)[O-] + O	-25.2
CSc1ccc(CO)cc1 + O[N+](=O)[O-] ⇌ CSc1ccc(CO)c([N+](=O)[O-])c1 + O	-30.0
CSc1ccc(CO)cc1 + ClCl ⇌ CSc1ccc(C(O)Cl)cc1 + Cl	-33.2
CSc1ccc(CO)cc1 + C ⇌ CO + CSc1ccc(C)cc1	5.5
CSc1ccc(CO)cc1 + ClCl ⇌ OCc1ccc(SCCl)cc1 + Cl	-26.6
CSc1ccc(CO)cc1 + OO ⇌ CS(=O)c1ccc(CO)cc1 + O	-50.7
CSc1ccc(CO)cc1 ⇌ CSc1ccc(C=O)cc1 + [H][H]	13.0